Bonds broken and formed, computed (isolated molecules, 298.15 K, bond dissociation enthalpies in kJ/mol, machine-learned potential, ±2 kJ/mol):

CC(C)(C)C(=O)CCC=O + OO (hydrogen peroxide) -> O=CO (formic acid) + CC(C)(C)C(=O)CCO: ΔH -293 kJ/mol
  broken: C-C in CC(C)(C)C(=O)CCC=O 358, O-O in OO (hydrogen peroxide) 210
  formed: C-O in O=CO (formic acid) 457, C-O in CC(C)(C)C(=O)CCO 404